# Calculated reaction thermochemistry (isolated molecules, 298.15 K, from a machine-learned potential, ±0.02 eV)

reaction,type,reaction enthalpy (eV),ΔG (eV)
OCC1C2C(Cl)C12 + Cl (hydrogen chloride) -> OCC1C2CC12 + ClCl (chlorine),reverse of the chlorination of a saturated carbon,1.337,1.318
OCCC1CC1 ((2-hydroxyethyl)cyclopropane) -> OCC1C2CC12 + [H][H] (hydrogen),reverse of the opening of the four-membered ring with hydrogen,2.025,1.663
C=C1C2CC12 + O (water) -> OCC1C2CC12,reverse of the loss of water,-0.592,-0.116
CC1CC1CO -> OCC1C2CC12 + [H][H] (hydrogen),reverse of the opening of the four-membered ring with hydrogen,2.106,1.756
OCC1CCC1 (hydroxymethylcyclobutane) -> OCC1C2CC12 + [H][H] (hydrogen),reverse of the opening of the three-membered ring with hydrogen,2.091,1.718
CC1C2CC12 + CO (methanol) -> OCC1C2CC12 + C (methane),reverse of the exchange of groups with methane,-0.210,-0.126
O=CC1C2CC12 + [H][H] (hydrogen) -> OCC1C2CC12,reverse of the loss of hydrogen from the alcohol,-0.681,-0.309
C#CC1(Cl)C2C=CC21 + Cl (hydrogen chloride) -> C#CC1C2C=CC12 + ClCl (chlorine),reverse of the chlorination of a saturated carbon,1.113,1.089
C#CCC1C=CC1 -> C#CC1C2C=CC12 + [H][H] (hydrogen),reverse of the opening of the three-membered ring with hydrogen,1.975,1.637
C#CC1C2C(Br)C(Br)C12 -> C#CC1C2C=CC12 + BrBr (bromine),reverse of the addition of bromine to the C=C bond,1.824,1.332
C=CC1C2C=CC12 -> C#CC1C2C=CC12 + [H][H] (hydrogen),reverse of the hydrogenation of the C#C bond to C=C,1.728,1.347
C#CC1C2CC(Cl)C12 -> C#CC1C2C=CC12 + Cl (hydrogen chloride),reverse of the addition of hydrogen chloride to the C=C bond,1.257,0.791
C#CC1CC=CC1 -> C#CC1C2C=CC12 + [H][H] (hydrogen),reverse of the opening of the three-membered ring with hydrogen,3.024,2.653
C#CC1C2CCC12 -> C#CC1C2C=CC12 + [H][H] (hydrogen),reverse of the hydrogenation of the C=C bond,1.817,1.425
C#C (acetylene) + CC1C2C=CC12 -> C#CC1C2C=CC12 + C (methane),reverse of the exchange of groups with methane,-0.279,-0.282